**Bond strengths (calculated, gas phase, 298.15 K, ±0.5 kcal/mol)**

CSc1cccc(C(C)=O)n1:

bond: radicals formed; bond dissociation enthalpy (kcal/mol)
C-S: [CH3] + CC(=O)c1cccc([S])n1; 74.0
C-S: C[S] + CC(=O)c1ccc[c]n1; 84.8
C-C: CSc1cccc([C]=O)n1 + [CH3]; 88.3
C-C: CSc1ccc[c]n1 + C[C]=O; 94.2
C-H: [CH2]Sc1cccc(C(C)=O)n1 + [H]; 94.7
C-H: [CH2]C(=O)c1cccc(SC)n1 + [H]; 95.7
C-H: CSc1c[c]cc(C(C)=O)n1 + [H]; 112.2
C-H: CSc1[c]ccc(C(C)=O)n1 + [H]; 113.8
C-H: CSc1cc[c]c(C(C)=O)n1 + [H]; 115.8

CSc1cccc(C=O)n1:

C-S: [CH3] + O=Cc1cccc([S])n1; 74.6
C-S: C[S] + O=Cc1ccc[c]n1; 85.1
C-H: CSc1cccc([C]=O)n1 + [H]; 93.1
C-C: CSc1ccc[c]n1 + [CH]=O; 94.3
C-H: [CH2]Sc1cccc(C=O)n1 + [H]; 94.9
C-H: CSc1c[c]cc(C=O)n1 + [H]; 112.4
C-H: CSc1[c]ccc(C=O)n1 + [H]; 113.9
C-H: CSc1cc[c]c(C=O)n1 + [H]; 115.9

CSc1cccc(CO)n1:

C-S: [CH3] + OCc1cccc([S])n1; 73.2
C-H: CSc1cccc([CH]O)n1 + [H]; 79.3
C-O: [CH2]c1cccc(SC)n1 + [OH]; 83.7
C-S: C[S] + OCc1ccc[c]n1; 85.2
C-H: [CH2]Sc1cccc(CO)n1 + [H]; 95.1
C-C: CSc1ccc[c]n1 + [CH2]O; 97.8
O-H: CSc1cccc(C[O])n1 + [H]; 106.2
C-H: CSc1c[c]cc(CO)n1 + [H]; 112.3
C-H: CSc1cc[c]c(CO)n1 + [H]; 114.2
C-H: CSc1[c]ccc(CO)n1 + [H]; 114.4

CSc1cccc(F)n1:

C-S: [CH3] + Fc1cccc([S])n1; 74.1
C-S: C[S] + Fc1ccc[c]n1; 85.7
C-H: [CH2]Sc1cccc(F)n1 + [H]; 94.9
C-H: CSc1c[c]cc(F)n1 + [H]; 112.9
C-H: CSc1[c]ccc(F)n1 + [H]; 115.1
C-H: CSc1cc[c]c(F)n1 + [H]; 116.0
C-F: CSc1ccc[c]n1 + [F]; 126.6

CSc1cccc(N(C)C)n1:

C-S: [CH3] + CN(C)c1cccc([S])n1; 72.2
C-N: C[N]c1cccc(SC)n1 + [CH3]; 72.7
C-S: C[S] + CN(C)c1ccc[c]n1; 83.9
C-H: [CH2]N(C)c1cccc(SC)n1 + [H]; 90.5
C-H: [CH2]Sc1cccc(N(C)C)n1 + [H]; 94.2
C-N: CSc1ccc[c]n1 + C[N]C; 96.5
C-H: CSc1c[c]cc(N(C)C)n1 + [H]; 111.8
C-H: CSc1cc[c]c(N(C)C)n1 + [H]; 112.3
C-H: CSc1[c]ccc(N(C)C)n1 + [H]; 115.0

CSc1cccc(NC(C)=O)n1:

C-S: [CH3] + CC(=O)Nc1cccc([S])n1; 72.7
C-S: C[S] + CC(=O)Nc1ccc[c]n1; 84.6
C-N: CSc1cccc([NH])n1 + C[C]=O; 85.6
C-C: CSc1cccc(N[C]=O)n1 + [CH3]; 88.5
C-H: [CH2]Sc1cccc(NC(C)=O)n1 + [H]; 94.5
C-H: [CH2]C(=O)Nc1cccc(SC)n1 + [H]; 97.9
N-H: CSc1cccc([N]C(C)=O)n1 + [H]; 99.5
C-N: CSc1ccc[c]n1 + CC([NH])=O; 110.8
C-H: CSc1c[c]cc(NC(C)=O)n1 + [H]; 112.4
C-H: CSc1[c]ccc(NC(C)=O)n1 + [H]; 114.7
C-H: CSc1cc[c]c(NC(C)=O)n1 + [H]; 115.0

CSc1cccc(S(C)(=O)=O)n1:

C-S: CSc1cccc([S](=O)=O)n1 + [CH3]; 72.7
C-S: [CH3] + CS(=O)(=O)c1cccc([S])n1; 75.1
C-S: CSc1ccc[c]n1 + C[S](=O)=O; 77.1
C-S: C[S] + CS(=O)(=O)c1ccc[c]n1; 86.0
C-H: [CH2]Sc1cccc(S(C)(=O)=O)n1 + [H]; 95.2
C-H: [CH2]S(=O)(=O)c1cccc(SC)n1 + [H]; 104.7
C-H: CSc1c[c]cc(S(C)(=O)=O)n1 + [H]; 112.6
C-H: CSc1[c]ccc(S(C)(=O)=O)n1 + [H]; 114.1
C-H: CSc1cc[c]c(S(C)(=O)=O)n1 + [H]; 116.7